Effects of one substituent, calculated (gas phase, 298.15 K, from a machine-learned potential, ±0.6 kcal/mol):

**Bond dissociation enthalpy**

substituent: molecule, product, bond dissociation enthalpy (kcal/mol)
- dihydroxyboryl: CC(=O)Oc1cc(B(O)O)[nH]n1, CC(=O)Oc1[c]c(B(O)O)[nH]n1 + [H], 120.1
- carbamoyl: CC(=O)Oc1cc(C(N)=O)[nH]n1, CC(=O)Oc1[c]c(C(N)=O)[nH]n1 + [H], 120.4
- tert-butyl: CC(=O)Oc1cc(C(C)(C)C)[nH]n1, CC(=O)Oc1[c]c(C(C)(C)C)[nH]n1 + [H], 120.7
- dimethylamino: CC(=O)Oc1cc(N(C)C)[nH]n1, CC(=O)Oc1[c]c(N(C)C)[nH]n1 + [H], 120.8
- vinyl: C=Cc1cc(OC(C)=O)n[nH]1, C=Cc1[c]c(OC(C)=O)n[nH]1 + [H], 121.0
- fluoromethyl: CC(=O)Oc1cc(CF)[nH]n1, CC(=O)Oc1[c]c(CF)[nH]n1 + [H], 121.2
- methoxy: COc1cc(OC(C)=O)n[nH]1, COc1[c]c(OC(C)=O)n[nH]1 + [H], 121.2
- H: CC(=O)Oc1cc[nH]n1, CC(=O)Oc1[c]c[nH]n1 + [H], 121.3
- methylsulfinyl: CC(=O)Oc1cc(S(C)=O)[nH]n1, CC(=O)Oc1[c]c(S(C)=O)[nH]n1 + [H], 121.3
- methylthio: CSc1cc(OC(C)=O)n[nH]1, CSc1[c]c(OC(C)=O)n[nH]1 + [H], 121.5
- methoxycarbonyl: COC(=O)c1cc(OC(C)=O)n[nH]1, COC(=O)c1[c]c(OC(C)=O)n[nH]1 + [H], 121.9
- carboxy: CC(=O)Oc1cc(C(=O)O)[nH]n1, CC(=O)Oc1[c]c(C(=O)O)[nH]n1 + [H], 122.0
- methylsulfonyl: CC(=O)Oc1cc(S(C)(=O)=O)[nH]n1, CC(=O)Oc1[c]c(S(C)(=O)=O)[nH]n1 + [H], 122.2
- fluoro: CC(=O)Oc1cc(F)[nH]n1, CC(=O)Oc1[c]c(F)[nH]n1 + [H], 122.3

substituent: molecule, product, bond dissociation enthalpy (kcal/mol)
- dimethylamino: CC#Cc1ccc(N(C)C)cc1, CC#Cc1[c]cc(N(C)C)cc1 + [H], 113.2
- trimethylsilyl: CC#Cc1ccc([Si](C)(C)C)cc1, CC#Cc1[c]cc([Si](C)(C)C)cc1 + [H], 113.3
- cyclobutyl: CC#Cc1ccc(C2CCC2)cc1, CC#Cc1[c]cc(C2CCC2)cc1 + [H], 113.5
- methyl: CC#Cc1ccc(C)cc1, CC#Cc1[c]cc(C)cc1 + [H], 113.6
- 2-hydroxyethyl: CC#Cc1ccc(CCO)cc1, CC#Cc1[c]cc(CCO)cc1 + [H], 113.7
- chloromethyl: CC#Cc1ccc(CCl)cc1, CC#Cc1[c]cc(CCl)cc1 + [H], 114.0
- fluoro: CC#Cc1ccc(F)cc1, CC#Cc1[c]cc(F)cc1 + [H], 114.1
- cyano: CC#Cc1ccc(C#N)cc1, CC#Cc1[c]cc(C#N)cc1 + [H], 114.5

**Hydrolysis of the C(=O)-O bond with O**

substituent: molecule, product, reaction enthalpy (kcal/mol)
- fluoro: CC(=O)OC(F)CP(C)C, CC(=O)O + CP(C)CC(O)F, -1.2
- nitro: CC(=O)OC(CP(C)C)[N+](=O)[O-], CC(=O)O + CP(C)CC(O)[N+](=O)[O-], -0.6
- formyl: CC(=O)OC(C=O)CP(C)C, CC(=O)O + CP(C)CC(O)C=O, 0.5
- carboxymethyl: CC(=O)OC(CC(=O)O)CP(C)C, CC(=O)O + CP(C)CC(O)CC(=O)O, 3.5
- H: CC(=O)OCCP(C)C, CC(=O)O + CP(C)CCO, 3.9
- 2-hydroxyethyl: CC(=O)OC(CCO)CP(C)C, CC(=O)O + CP(C)CC(O)CCO, 4.1